Bond strengths, computed (isolated molecules, 298.15 K, ±0.02 eV):

**O=C1OCC1c1ccc(Cl)cc1**

| bond | radicals formed | bond dissociation enthalpy (eV) |
| --- | --- | --- |
| C-H | O=C1OCC1c1c[c]c(Cl)cc1 + [H] | 4.973 |
| C-H | O=C1OCC1c1[c]cc(Cl)cc1 + [H] | 4.888 |
| C-C | O=C1[CH]CO1 + Clc1cc[c]cc1 | 4.447 |
| C-H | O=C1O[CH]C1c1ccc(Cl)cc1 + [H] | 4.399 |
| C-Cl | O=C1OCC1c1cc[c]cc1 + [Cl] | 4.203 |
| C-H | O=C1OC[C]1c1ccc(Cl)cc1 + [H] | 3.688 |

**O=C1OCC1c1ccc([N+](=O)[O-])cc1**

| bond | radicals formed | bond dissociation enthalpy (eV) |
| --- | --- | --- |
| C-H | O=C1OCC1c1c[c]c([N+](=O)[O-])cc1 + [H] | 5.019 |
| C-H | O=C1OCC1c1[c]cc([N+](=O)[O-])cc1 + [H] | 4.908 |
| C-C | O=C1[CH]CO1 + O=[N+]([O-])c1cc[c]cc1 | 4.427 |
| C-H | O=C1O[CH]C1c1ccc([N+](=O)[O-])cc1 + [H] | 4.404 |
| C-H | O=C1OC[C]1c1ccc([N+](=O)[O-])cc1 + [H] | 3.714 |
| C-N | O=C1OCC1c1cc[c]cc1 + O=[N+][O-] | 3.173 |